## Calculated weakest bonds (gas phase, 298.15 K, ±1.9 kJ/mol)

| molecule | weakest bond | bond dissociation enthalpy (kJ/mol) |
| --- | --- | --- |
| O=[N+]([O-])OC1CCCO1 | N-O | 167.1 |
| NCO[N+](=O)[O-] | N-O | 177.9 |
| CC(=O)OO[N+](=O)[O-] (peroxyacetyl nitrate) | N-O | 118.2 |